# Geometry (computed, gas phase, Å, at the energy minimum)

## C=CC/C=N\OC(=O)CC#CC, C9H11NO2

23
C=CC/C=N\OC(=O)CC#CC C9H11NO2
N -1.864 1.781 -0.610
C -2.666 -0.303 0.029
C 1.199 1.369 0.185
H 2.112 -3.131 -0.038
C 2.364 1.865 0.595
H 0.644 0.682 0.812
C 0.567 1.707 -1.137
H -0.880 3.427 -1.057
C 0.270 -2.272 0.521
H 1.214 2.381 -1.696
H 2.933 2.552 -0.018
C 1.693 -2.509 0.750
C -0.774 2.356 -0.942
H -2.940 -2.215 0.867
H 2.779 1.596 1.556
H 0.430 0.793 -1.717
H -2.629 -2.215 -0.858
O -3.716 0.159 0.355
O -1.612 0.389 -0.481
H 1.853 -3.010 1.703
H 2.236 -1.565 0.763
C -2.314 -1.779 0.092
C -0.900 -2.060 0.326

Rotational constants (GHz): 0.917, 0.805, 0.457

## C[Si](C)(C)c1nc2c([nH]1)C[C@@H]([N+](=O)[O-])[C@H](COc1cnon1)CC2, C14H21N5O4Si

45
C[Si](C)(C)c1nc2c([nH]1)C[C@@H]([N+](=O)[O-])[C@H](COc1cnon1)CC2 C14H21N5O4Si
H -4.252 -0.936 2.162
C -2.064 -4.054 3.414
C 1.761 0.397 0.807
N 1.974 3.456 -4.796
H -2.091 -4.620 2.483
H -2.303 -0.169 4.438
C 2.101 1.560 -2.895
H 0.736 1.851 -0.437
H 1.796 1.050 1.682
C 1.849 0.559 -1.781
O 2.409 3.473 -0.126
H -2.871 -1.537 5.385
H -0.002 -0.191 2.936
H 2.982 2.178 -2.721
O 1.611 4.530 -5.581
N 0.416 5.057 -5.177
H -1.090 -4.215 3.877
N -0.970 -2.103 0.603
C 1.659 1.278 -0.439
H 1.455 -2.187 -1.408
N 2.746 2.311 -0.287
H -4.830 -2.392 2.978
C 0.511 -1.635 -1.376
H 0.793 -0.591 -3.219
H -0.237 -2.263 -1.857
C 0.077 -1.423 0.033
H 2.711 -0.139 0.770
N -0.131 -0.693 2.075
H 2.234 1.045 -3.847
Si -2.363 -2.249 3.073
H -4.110 -2.503 1.367
C 1.009 3.337 -3.931
H -0.890 4.541 -3.646
H 2.752 -0.054 -1.709
C -2.147 -1.232 4.627
H -2.828 -4.458 4.081
C 0.029 4.341 -4.166
C 0.614 -0.540 0.932
C 0.660 -0.336 -2.166
H -0.265 0.240 -2.098
H -1.153 -1.364 5.059
O 3.901 1.911 -0.317
C -1.083 -1.651 1.846
O 0.946 2.412 -2.977
C -4.049 -1.994 2.329

Rotational constants (GHz): 0.454, 0.088, 0.083

## FC(F)(F)[C@@H]1CO[C@@H](Cl)C1, C5H6ClF3O

16
FC(F)(F)[C@@H]1CO[C@@H](Cl)C1 C5H6ClF3O
F -1.273 -2.148 -1.294
H -0.825 1.174 -1.639
C -0.569 -0.291 -0.042
Cl -0.349 2.804 0.902
C 0.866 1.483 0.581
O 1.045 1.293 -0.770
C 0.327 0.170 1.114
H 0.326 -0.114 -2.055
H -1.612 -0.058 0.156
H 1.793 1.833 1.018
H -0.201 0.271 2.056
C -0.495 -1.776 -0.270
C -0.052 0.512 -1.252
F -0.899 -2.458 0.808
F 0.749 -2.183 -0.553
H 1.168 -0.512 1.241

Rotational constants (GHz): 2.467, 0.640, 0.612

## FC(F)(F)[C@@H]1CO[C@H](Cl)C1, C5H6ClF3O

16
FC(F)(F)[C@@H]1CO[C@H](Cl)C1 C5H6ClF3O
C 0.312 1.342 -1.166
C 0.671 0.305 -0.138
C 0.456 -1.127 -0.644
H -0.332 -1.165 -1.397
Cl -2.465 -1.066 0.572
C -0.196 0.378 1.133
F -0.972 1.285 -1.527
F 1.045 1.185 -2.278
H 1.356 -1.592 -1.030
H 1.719 0.468 0.103
H -0.970 1.137 1.078
C -0.779 -1.030 1.241
F 0.541 2.580 -0.711
O 0.056 -1.856 0.513
H 0.423 0.577 2.004
H -0.865 -1.421 2.247

Rotational constants (GHz): 2.022, 0.767, 0.704

## F[SiH2]COc1ccccc1, C7H9FOSi

19
F[SiH2]COc1ccccc1 C7H9FOSi
H 0.670 -1.641 1.377
C -1.490 2.354 -0.720
H -1.255 -1.396 0.179
H -1.552 3.403 -0.972
O 1.095 -0.025 0.134
H -3.609 2.017 -0.887
C 1.236 -1.400 0.472
H 0.864 -2.042 -0.334
H 0.652 2.379 -0.478
H 3.815 -1.359 -0.502
H -3.435 -0.382 -0.311
C -0.254 1.792 -0.446
C -2.547 0.233 -0.350
H 3.551 -0.797 1.842
C -0.165 0.439 -0.120
F 3.305 -3.165 1.127
C -1.309 -0.348 -0.070
Si 3.074 -1.638 0.735
C -2.646 1.576 -0.674

Rotational constants (GHz): 4.216, 0.448, 0.408